Conformers, computed (gas phase, atoms numbered as in the SMILES, hydrogens last, ±0.1 kcal/mol):

CCO[C@H]1C[C@](NC)(OCC)S[C@H]1O:

| conformer | shape | relative energy (kcal/mol) |
| --- | --- | --- |
| 1 | C1-C2-O3-C4 178°; C2-O3-C4-C5 84°; C5-C6-N7-C8 175°; C5-C6-O9-C10 65°; C6-O9-C10-C11 178°; hydrogen bond N7-H···O3 2.22 Å; hydrogen bond O14-H···O3 2.16 Å | 0.00 |
| 2 | C1-C2-O3-C4 -82°; C2-O3-C4-C5 156°; C5-C6-N7-C8 -55°; C5-C6-O9-C10 -177°; C6-O9-C10-C11 173°; hydrogen bond O14-H···O3 2.08 Å | 0.32 |
| 3 | C1-C2-O3-C4 -179°; C2-O3-C4-C5 166°; C5-C6-N7-C8 53°; C5-C6-O9-C10 -172°; C6-O9-C10-C11 176°; hydrogen bond O14-H···O3 2.06 Å | 0.54 |
| 4 | C1-C2-O3-C4 69°; C2-O3-C4-C5 137°; C5-C6-N7-C8 -56°; C5-C6-O9-C10 -177°; C6-O9-C10-C11 169°; hydrogen bond O14-H···O3 2.09 Å | 0.63 |

CCO[C@H]1C[C@](NC)(OCC)S[C@@H]1O:

| conformer | shape | relative energy (kcal/mol) |
| --- | --- | --- |
| 1 | C1-C2-O3-C4 179°; C2-O3-C4-C5 162°; C5-C6-N7-C8 174°; C5-C6-O9-C10 -52°; C6-O9-C10-C11 -158°; hydrogen bond N7-H···O3 2.18 Å | 0.00 |
| 2 | C1-C2-O3-C4 -179°; C2-O3-C4-C5 82°; C5-C6-N7-C8 177°; C5-C6-O9-C10 -51°; C6-O9-C10-C11 -157°; hydrogen bond N7-H···O3 2.20 Å | 0.26 |
| 3 | C1-C2-O3-C4 -86°; C2-O3-C4-C5 160°; C5-C6-N7-C8 173°; C5-C6-O9-C10 66°; C6-O9-C10-C11 177°; hydrogen bond N7-H···O3 2.21 Å | 0.87 |
| 4 | C1-C2-O3-C4 -58°; C2-O3-C4-C5 177°; C5-C6-N7-C8 175°; C5-C6-O9-C10 -51°; C6-O9-C10-C11 -160°; hydrogen bond N7-H···O3 2.18 Å | 1.66 |
| 5 | C1-C2-O3-C4 -76°; C2-O3-C4-C5 166°; C5-C6-N7-C8 -56°; C5-C6-O9-C10 -179°; C6-O9-C10-C11 168° | 1.73 |

CCO[C@H]1C[C@@](NC)(OCC)S[C@@H]1O:

| conformer | shape | relative energy (kcal/mol) |
| --- | --- | --- |
| 1 | C1-C2-O3-C4 -175°; C2-O3-C4-C5 166°; C5-C6-N7-C8 178°; C5-C6-O9-C10 71°; C6-O9-C10-C11 -166°; hydrogen bond O14-H···N7 2.00 Å | 0.00 |
| 2 | C1-C2-O3-C4 -177°; C2-O3-C4-C5 168°; C5-C6-N7-C8 73°; C5-C6-O9-C10 60°; C6-O9-C10-C11 178°; hydrogen bond O14-H···N7 2.08 Å | 0.78 |
| 3 | C1-C2-O3-C4 -81°; C2-O3-C4-C5 158°; C5-C6-N7-C8 77°; C5-C6-O9-C10 174°; C6-O9-C10-C11 -180° | 2.73 |
| 4 | C1-C2-O3-C4 171°; C2-O3-C4-C5 62°; C5-C6-N7-C8 -173°; C5-C6-O9-C10 -72°; C6-O9-C10-C11 173° | 2.80 |
| 5 | C1-C2-O3-C4 174°; C2-O3-C4-C5 74°; C5-C6-N7-C8 56°; C5-C6-O9-C10 177°; C6-O9-C10-C11 -175° | 4.00 |

CCO[C@H]1C[C@H](NN)[C@@]2(C(=O)c3cocn3)CCC[C@]12C(C)C:

| conformer | shape | relative energy (kcal/mol) |
| --- | --- | --- |
| 1 | C1-C2-O3-C4 -179°; C2-O3-C4-C5 75°; C5-C6-N7-N8 160°; C6-N7-N8-H34 84°; C6-C9-C10-O11 -102°; hydrogen bond N8-H···N16 2.14 Å | 0.00 |
| 2 | C1-C2-O3-C4 -83°; C2-O3-C4-C5 148°; C5-C6-N7-N8 157°; C6-N7-N8-H34 84°; C6-C9-C10-O11 -88°; hydrogen bond N8-H···N16 2.14 Å | 1.05 |
| 3 | C1-C2-O3-C4 179°; C2-O3-C4-C5 75°; C5-C6-N7-N8 75°; C6-N7-N8-H34 -71°; C6-C9-C10-O11 -102°; hydrogen bond N7-H···N16 2.25 Å | 3.64 |
| 4 | C1-C2-O3-C4 178°; C2-O3-C4-C5 160°; C5-C6-N7-N8 158°; C6-N7-N8-H34 -157°; C6-C9-C10-O11 -92°; hydrogen bond N8-H···N16 2.14 Å | 4.06 |